## Isomers (computed, isolated molecules, 298.15 K)

### C12H12N6O6 (±0.3 kcal/mol)

| isomer | ΔH relative to the lowest isomer listed (kcal/mol) |
| --- | --- |
| C/C=C\OC(=O)N(Cc1cnnc(C(=O)O)n1)c1nnc(OC)o1 | 0.0 |
| C/C=C/OC(=O)N(Cc1cnnc(C(=O)O)n1)c1nnc(OC)o1 | 0.9 |

### C9H17NO2 (±0.2 kcal/mol)

| isomer | ΔH relative to the lowest isomer listed (kcal/mol) |
| --- | --- |
| CO[C@H]1CCCC[C@H]1NC(C)=O | 0.0 |
| CO[C@H]1CCCC[C@@H]1NC(C)=O | 1.3 |

### C7H6BrN (±0.4 kcal/mol)

| isomer | ΔH relative to the lowest isomer listed (kcal/mol) |
| --- | --- |
| C=Cc1ncccc1Br | 0.0 |
| C=Cc1cncc(Br)c1 | 1.2 |
| C=Cc1cnccc1Br | 1.3 |
| C=Cc1ccncc1Br | 1.4 |

### C8H17NO2 (±0.5 kcal/mol)

| isomer | ΔH relative to the lowest isomer listed (kcal/mol) |
| --- | --- |
| CC(C)(C)C[C@H](O)CC(N)=O | 0.0 |
| CC(C)(C)C[C@H](N)CC(=O)O | 0.9 |
| CC(=O)NC[C@H](O)CC(C)C | 6.0 |
| CC(=O)OC[C@H](N)CC(C)C | 9.6 |
| COC(=O)C[C@H](N)CC(C)C | 12.0 |
| CC(=O)OC[C@H](C)CN(C)C | 22.1 |
| COC(=O)C[C@H](C)CN(C)C | 24.1 |
| C[C@H](C[N+](=O)[O-])CC(C)(C)C | 72.8 |

### C14H19N5O4 (±0.3 kcal/mol)

| isomer | ΔH relative to the lowest isomer listed (kcal/mol) |
| --- | --- |
| NCC[C@H]1CCOc2cn(C(N)=O)nc2[C@H]1[C@H](O)c1ccon1 | 0.0 |
| NCC[C@H]1CCOc2cn(C(N)=O)nc2[C@@H]1[C@H](O)c1ccon1 | 0.6 |
| NCC[C@H]1CCOc2cn(C(N)=O)nc2[C@@H]1[C@@H](O)c1ccon1 | 2.4 |
| NCC[C@H]1CCOc2cn(C(N)=O)nc2[C@H]1[C@@H](O)c1ccon1 | 3.6 |

### C16H18BrN3O3S (±1 kcal/mol)

| isomer | ΔH relative to the lowest isomer listed (kcal/mol) |
| --- | --- |
| C[C@H](c1cc[nH]c1)c1c([C@@H](C)CO)cc(Br)c(S(N)(=O)=O)c1C#N | 0.0 |
| C#CC[C@H](C)C#Cc1nc(O[C@](S)(NC(C)=O)OCC)ncc1Br | 56.4 |

### C11H11ClO2 (±0.6 kcal/mol)

| isomer | ΔH relative to the lowest isomer listed (kcal/mol) |
| --- | --- |
| O=C1O[C@H](Cl)C[C@H]1Cc1ccccc1 | 0.0 |
| O=C1O[C@H](Cc2ccccc2)C[C@H]1Cl | 3.0 |
| O=C1[C@H](Oc2ccccc2)CC[C@H]1Cl | 24.0 |

### C5H12NO2P (±0.4 kcal/mol)

| isomer | ΔH relative to the lowest isomer listed (kcal/mol) |
| --- | --- |
| CP(C)C[C@H](N)C(=O)O | 0.0 |
| CP(C)CC(=O)NCO | 2.3 |
| CN(C)[P@H]CCC(=O)O | 10.9 |
| CP(C)[C@H](O)C(=O)CN | 19.0 |
| CP(C)[C@H](CCO)N=O | 69.1 |
| COC[C@H](N=O)P(C)C | 79.4 |